Distorted molecules: calculated positions (Å), relaxed positions (Å), forces (kcal/mol/Å, ±0.2) and work on the way back, half of force times distance (kcal/mol); atoms in the order of the SMILES, hydrogens last

# CS(=O)(=O)[C@@H]1CC[C@H](C#N)C1=O

| atom | x (Å) | y (Å) | z (Å) | x0 (Å) | y0 (Å) | z0 (Å) | Fx (kcal/mol/Å) | Fy (kcal/mol/Å) | Fz (kcal/mol/Å) | work (kcal/mol) |
| --- | --- | --- | --- | --- | --- | --- | --- | --- | --- | --- |
| C1 | -0.901 | -0.155 | 2.721 | -0.901 | -0.155 | 2.721 | 0.3 | -0.2 | -0.2 | 0.0 |
| S2 | -1.440 | -0.042 | 1.049 | -1.440 | -0.042 | 1.049 | -0.7 | 0.3 | 0.2 | 0.0 |
| O3 | -1.450 | -1.357 | 0.475 | -1.450 | -1.357 | 0.475 | 0.0 | -0.3 | 0.0 | 0.0 |
| O4 | -2.620 | 0.769 | 1.002 | -2.620 | 0.769 | 1.002 | 0.5 | -0.3 | -0.1 | 0.0 |
| C5 | -0.138 | 0.881 | 0.220 | -0.138 | 0.881 | 0.220 | 0.8 | 0.6 | 0.6 | 0.0 |
| C6 | -0.508 | 1.056 | -1.257 | -0.508 | 1.056 | -1.257 | 0.2 | 0.8 | -0.4 | 0.0 |
| C7 | 0.130 | -0.144 | -1.969 | 0.130 | -0.144 | -1.969 | 2.6 | -3.5 | -0.2 | 0.0 |
| C8 | 1.463 | -0.327 | -1.236 | 1.463 | -0.327 | -1.236 | 17.6 | -40.5 | -3.5 | 0.0 |
| C9 | 2.114 | -1.726 | -1.360 | 2.075 | -1.643 | -1.351 | -163.3 | 357.3 | 37.7 | 18.2 |
| N10 | 2.553 | -2.688 | -1.461 | 2.553 | -2.688 | -1.461 | 139.7 | -306.2 | -32.4 | 0.0 |
| C11 | 1.158 | 0.071 | 0.215 | 1.158 | 0.071 | 0.215 | 1.6 | -4.4 | -2.9 | 0.0 |
| O12 | 1.830 | -0.188 | 1.174 | 1.830 | -0.188 | 1.174 | 0.6 | 0.3 | 1.5 | 0.0 |
| H13 | -1.655 | -0.759 | 3.221 | -1.655 | -0.759 | 3.221 | -0.1 | -0.2 | 0.1 | 0.0 |
| H14 | -0.867 | 0.842 | 3.150 | -0.867 | 0.842 | 3.150 | 0.0 | 0.3 | -0.1 | 0.0 |
| H15 | 0.072 | -0.637 | 2.754 | 0.072 | -0.637 | 2.754 | -0.3 | 0.1 | 0.1 | 0.0 |
| H16 | -0.017 | 1.811 | 0.775 | -0.017 | 1.811 | 0.775 | -0.1 | -0.4 | -0.2 | 0.0 |
| H17 | -0.073 | 1.989 | -1.617 | -0.073 | 1.989 | -1.617 | -0.2 | -0.4 | 0.3 | 0.0 |
| H18 | -1.584 | 1.112 | -1.406 | -1.584 | 1.112 | -1.406 | 0.1 | -0.1 | -0.1 | 0.0 |
| H19 | -0.484 | -1.031 | -1.830 | -0.484 | -1.031 | -1.830 | -0.3 | 0.1 | -0.1 | 0.0 |
| H20 | 0.269 | 0.027 | -3.033 | 0.269 | 0.027 | -3.033 | -0.3 | 0.1 | 0.0 | 0.0 |
| H21 | 2.184 | 0.416 | -1.594 | 2.184 | 0.416 | -1.594 | 1.0 | -3.5 | -0.2 | 0.0 |

Sum of the work: 18.2 kcal/mol. Energy above the relaxed shape: 17.0 kcal/mol

# C=C[C@@H](S/C=C\c1ccco1)[Si](C)(C)C

| atom | x (Å) | y (Å) | z (Å) | x0 (Å) | y0 (Å) | z0 (Å) | Fx (kcal/mol/Å) | Fy (kcal/mol/Å) | Fz (kcal/mol/Å) | work (kcal/mol) |
| --- | --- | --- | --- | --- | --- | --- | --- | --- | --- | --- |
| C1 | -3.548 | -0.356 | 0.648 | -3.428 | -0.347 | 0.695 | 138.2 | 19.7 | -6.9 | 8.2 |
| C2 | -2.377 | 0.373 | 0.844 | -2.205 | 0.156 | 0.873 | 20.9 | -191.5 | -26.5 | 22.2 |
| C3 | -0.890 | -0.598 | 0.694 | -0.943 | -0.618 | 0.686 | -192.5 | -73.7 | 113.6 | 5.4 |
| S4 | -0.058 | 0.019 | -0.423 | 0.183 | 0.214 | -0.470 | 209.7 | 136.7 | -169.4 | 42.6 |
| C5 | -0.843 | 0.242 | -2.012 | -0.785 | 0.208 | -1.918 | -99.1 | -68.6 | 180.4 | 6.8 |
| C6 | -0.366 | 0.502 | -3.147 | -0.379 | 0.620 | -3.133 | 111.3 | 52.0 | -33.4 | 2.1 |
| C7 | 0.957 | 1.098 | -3.338 | 0.915 | 1.143 | -3.483 | 32.0 | -14.9 | -101.1 | 6.3 |
| C8 | 2.283 | 1.307 | -2.960 | 2.071 | 1.426 | -2.809 | -105.6 | -14.8 | 164.5 | 22.7 |
| C9 | 3.050 | 1.920 | -3.837 | 2.989 | 1.937 | -3.776 | 22.9 | 26.0 | -106.5 | -3.7 |
| C10 | 2.246 | 1.903 | -5.045 | 2.332 | 1.930 | -4.962 | 159.9 | 38.8 | 63.7 | 10.0 |
| O11 | 1.147 | 1.398 | -4.907 | 1.072 | 1.452 | -4.808 | -132.5 | -50.5 | 63.2 | 6.7 |
| Si12 | -0.070 | -0.907 | 2.426 | -0.030 | -0.886 | 2.335 | 52.7 | 96.2 | -112.4 | 7.2 |
| C13 | -1.048 | -2.009 | 3.228 | -1.178 | -1.855 | 3.439 | -80.2 | 109.1 | 189.5 | 33.6 |
| C14 | 1.520 | -1.686 | 2.132 | 1.533 | -1.847 | 2.009 | -40.1 | 2.3 | -254.3 | 15.2 |
| C15 | 0.378 | 0.819 | 3.073 | 0.362 | 0.776 | 3.085 | -6.4 | -117.1 | 50.1 | 2.9 |
| H16 | -4.294 | 0.213 | 0.935 | -4.311 | 0.250 | 0.871 | -107.7 | 42.7 | 16.1 | 1.2 |
| H17 | -3.555 | -1.370 | 0.240 | -3.573 | -1.371 | 0.377 | -2.1 | 12.8 | 11.0 | 0.8 |
| H18 | -1.961 | 1.241 | 1.159 | -2.087 | 1.190 | 1.178 | -5.2 | 70.9 | 22.2 | -1.3 |
| H19 | -1.098 | -1.612 | 0.288 | -1.169 | -1.610 | 0.282 | -24.2 | -2.7 | 24.7 | 0.8 |
| H20 | -1.898 | 0.004 | -1.703 | -1.798 | -0.148 | -1.785 | 14.4 | 4.4 | -36.8 | 1.9 |
| H21 | -1.009 | 0.540 | -3.918 | -1.089 | 0.563 | -3.948 | -41.0 | 6.0 | -65.4 | 2.7 |
| H22 | 2.391 | 1.409 | -1.814 | 2.245 | 1.291 | -1.757 | 7.8 | -17.4 | -43.1 | -0.8 |
| H23 | 4.057 | 2.258 | -3.620 | 3.999 | 2.266 | -3.608 | -6.9 | 2.0 | -13.3 | 0.1 |
| H24 | 2.639 | 2.197 | -5.955 | 2.606 | 2.218 | -5.959 | 1.7 | 13.0 | -44.5 | 0.2 |
| H25 | -2.246 | -1.212 | 3.623 | -2.110 | -1.314 | 3.605 | 74.5 | -52.1 | -28.0 | 8.0 |
| H26 | -1.411 | -2.883 | 3.024 | -1.426 | -2.821 | 2.998 | -45.3 | -112.8 | -44.1 | -2.6 |
| H27 | -0.619 | -2.117 | 4.326 | -0.714 | -2.039 | 4.408 | -15.2 | 3.7 | -43.1 | -0.9 |
| H28 | 2.146 | -1.340 | 1.204 | 2.219 | -1.291 | 1.370 | -5.5 | 13.9 | 61.7 | 5.3 |
| H29 | 1.388 | -2.655 | 1.489 | 1.316 | -2.796 | 1.517 | -18.7 | 19.7 | 30.5 | -0.3 |
| H30 | 1.831 | -2.044 | 2.933 | 2.046 | -2.067 | 2.947 | 96.9 | -59.5 | 161.7 | 12.2 |
| H31 | 1.052 | 1.319 | 2.532 | 0.967 | 1.382 | 2.409 | 44.6 | 45.8 | -63.0 | 3.4 |
| H32 | -0.527 | 1.245 | 3.281 | -0.546 | 1.333 | 3.314 | -41.1 | 43.6 | 26.3 | 2.7 |
| H33 | 1.008 | 0.466 | 3.913 | 0.920 | 0.654 | 4.016 | -18.2 | 16.4 | 12.6 | 3.0 |

Sum of the work: 224.7 kcal/mol. Energy above the relaxed shape: 238.3 kcal/mol

# O=C(CC(F)F)O/N=C/Oc1ccccc1

| atom | x (Å) | y (Å) | z (Å) | x0 (Å) | y0 (Å) | z0 (Å) | Fx (kcal/mol/Å) | Fy (kcal/mol/Å) | Fz (kcal/mol/Å) | work (kcal/mol) |
| --- | --- | --- | --- | --- | --- | --- | --- | --- | --- | --- |
| O1 | -1.850 | 1.167 | -0.820 | -1.803 | 1.149 | -1.097 | -159.0 | -160.6 | -43.0 | 3.7 |
| C2 | -1.319 | 2.135 | -0.706 | -1.136 | 2.085 | -0.760 | 139.8 | 97.8 | 30.3 | 9.5 |
| C3 | -1.673 | 3.627 | -1.046 | -1.532 | 3.530 | -0.916 | 263.0 | -96.5 | 309.6 | 43.3 |
| C4 | -2.319 | 3.661 | -2.083 | -2.205 | 3.749 | -2.245 | 80.4 | 254.5 | -319.0 | 41.6 |
| F5 | -1.319 | 3.646 | -3.191 | -1.294 | 3.599 | -3.242 | -18.9 | -42.5 | 18.9 | 0.3 |
| F6 | -2.607 | 5.026 | -2.336 | -2.666 | 5.024 | -2.311 | -39.2 | -8.7 | 22.8 | 1.5 |
| O7 | -0.010 | 1.971 | -0.220 | 0.084 | 2.004 | -0.180 | 45.9 | 148.8 | -28.0 | 4.1 |
| N8 | 0.485 | 0.829 | 0.144 | 0.395 | 0.654 | 0.183 | -13.9 | -125.3 | 24.9 | 12.1 |
| C9 | 1.605 | 0.413 | -0.363 | 1.542 | 0.388 | -0.303 | -216.8 | -157.9 | 169.0 | 13.9 |
| O10 | 2.095 | -0.776 | 0.055 | 2.170 | -0.768 | -0.097 | 154.2 | 213.8 | -112.6 | 15.2 |
| C11 | 1.509 | -1.694 | 0.513 | 1.537 | -1.799 | 0.609 | -173.0 | -309.9 | 160.2 | 21.5 |
| C12 | 2.247 | -2.652 | 1.569 | 2.312 | -2.434 | 1.565 | 73.1 | 234.4 | -125.0 | 28.2 |
| C13 | 1.675 | -3.569 | 2.310 | 1.782 | -3.524 | 2.245 | 266.0 | 33.4 | 83.3 | 12.3 |
| C14 | 0.531 | -3.894 | 2.068 | 0.494 | -3.963 | 1.964 | -319.7 | -90.9 | -80.4 | 13.2 |
| C15 | -0.302 | -3.366 | 1.073 | -0.264 | -3.312 | 0.995 | 108.1 | 116.4 | -47.7 | 7.1 |
| C16 | 0.176 | -2.196 | 0.240 | 0.252 | -2.221 | 0.305 | 29.8 | -27.6 | 45.7 | 3.0 |
| H17 | -0.679 | 4.159 | -0.953 | -0.674 | 4.191 | -0.830 | -36.9 | -3.5 | -12.7 | -0.9 |
| H18 | -2.239 | 3.779 | -0.228 | -2.240 | 3.769 | -0.121 | -47.9 | 31.9 | 67.6 | 3.5 |
| H19 | -2.998 | 3.162 | -2.392 | -3.030 | 3.067 | -2.435 | -198.0 | -151.3 | -71.1 | 11.9 |
| H20 | 2.034 | 1.071 | -0.759 | 2.116 | 1.074 | -0.914 | 186.9 | 193.7 | -157.7 | 20.2 |
| H21 | 3.255 | -1.929 | 1.646 | 3.311 | -2.075 | 1.760 | -44.8 | -69.6 | 16.6 | 4.8 |
| H22 | 2.403 | -3.983 | 3.009 | 2.378 | -4.025 | 2.993 | -19.4 | -10.6 | 7.3 | 0.4 |
| H23 | -0.036 | -4.676 | 2.472 | 0.081 | -4.809 | 2.495 | 1.0 | -30.8 | 34.2 | 2.5 |
| H24 | -1.222 | -3.619 | 0.731 | -1.266 | -3.649 | 0.774 | -61.5 | -35.9 | 0.2 | 1.9 |
| H25 | -0.471 | -1.729 | -0.502 | -0.338 | -1.704 | -0.436 | 0.8 | -3.3 | 6.6 | 0.2 |

Sum of the work: 274.7 kcal/mol. Energy above the relaxed shape: 256.7 kcal/mol

# S[C@@H]1N[C@H]1S

| atom | x (Å) | y (Å) | z (Å) | x0 (Å) | y0 (Å) | z0 (Å) | Fx (kcal/mol/Å) | Fy (kcal/mol/Å) | Fz (kcal/mol/Å) | work (kcal/mol) |
| --- | --- | --- | --- | --- | --- | --- | --- | --- | --- | --- |
| S1 | 0.026 | 2.228 | -0.071 | -0.112 | 2.100 | -0.037 | -158.1 | -87.6 | -5.7 | 16.4 |
| C2 | 0.287 | 0.447 | 0.432 | 0.361 | 0.435 | 0.378 | 54.2 | 41.2 | -27.9 | 2.5 |
| N3 | 0.970 | -0.470 | -0.658 | 1.000 | -0.428 | -0.619 | 6.3 | 28.5 | 16.0 | 1.0 |
| C4 | -0.445 | -0.568 | -0.253 | -0.406 | -0.646 | -0.281 | 50.8 | -23.1 | 1.9 | 1.9 |
| S5 | -0.644 | -2.123 | 0.496 | -0.692 | -2.209 | 0.529 | -41.7 | -12.3 | 34.1 | 2.1 |
| H6 | 1.109 | 2.660 | 0.039 | 1.107 | 2.638 | 0.098 | 151.1 | 48.0 | 18.5 | -0.1 |
| H7 | 0.668 | 0.247 | 1.424 | 0.706 | 0.275 | 1.389 | -1.6 | 4.8 | -0.6 | 0.0 |
| H8 | 1.265 | 0.038 | -1.544 | 1.057 | 0.061 | -1.506 | -33.5 | -10.9 | 34.8 | 4.0 |
| H9 | -1.146 | -0.325 | -0.925 | -1.148 | -0.353 | -1.010 | -58.2 | 24.3 | -53.1 | 2.0 |
| H10 | -1.835 | -1.769 | 1.182 | -1.875 | -1.874 | 1.058 | 30.7 | -12.8 | -17.9 | 1.2 |

Sum of the work: 31.0 kcal/mol. Energy above the relaxed shape: 29.1 kcal/mol

# COC(=O)/C=C/C=C/OC(F)(F)F

| atom | x (Å) | y (Å) | z (Å) | x0 (Å) | y0 (Å) | z0 (Å) | Fx (kcal/mol/Å) | Fy (kcal/mol/Å) | Fz (kcal/mol/Å) | work (kcal/mol) |
| --- | --- | --- | --- | --- | --- | --- | --- | --- | --- | --- |
| C1 | 2.981 | -2.564 | 2.811 | 2.913 | -2.580 | 2.773 | -4.4 | -30.4 | -26.0 | 0.9 |
| O2 | 1.683 | -2.257 | 2.214 | 1.615 | -2.182 | 2.322 | 5.4 | -38.4 | 78.5 | 2.6 |
| C3 | 1.660 | -1.287 | 1.422 | 1.627 | -1.249 | 1.355 | -1.3 | 107.0 | -156.6 | 7.3 |
| O4 | 2.606 | -0.715 | 0.750 | 2.640 | -0.779 | 0.894 | -56.6 | -52.5 | 80.7 | 6.5 |
| C5 | 0.194 | -0.932 | 0.996 | 0.255 | -0.895 | 0.951 | 160.0 | 54.1 | -34.4 | 6.7 |
| C6 | 0.043 | 0.006 | 0.051 | 0.050 | 0.016 | -0.012 | 9.9 | -20.1 | 9.8 | -0.4 |
| C7 | -1.254 | 0.346 | -0.332 | -1.260 | 0.419 | -0.464 | 32.7 | 137.1 | -160.9 | 15.5 |
| C8 | -1.420 | 1.280 | -1.449 | -1.408 | 1.326 | -1.431 | 120.3 | -41.9 | 54.8 | 0.3 |
| O9 | -2.662 | 1.716 | -1.816 | -2.677 | 1.683 | -1.836 | 3.2 | -153.9 | 184.9 | 0.7 |
| C10 | -2.784 | 2.518 | -2.650 | -2.742 | 2.614 | -2.812 | -8.9 | 241.8 | -263.4 | 32.8 |
| F11 | -2.176 | 2.184 | -3.841 | -2.133 | 2.212 | -3.927 | 12.5 | -16.9 | 6.6 | -0.3 |
| F12 | -2.271 | 3.838 | -2.491 | -2.172 | 3.761 | -2.446 | 12.7 | -35.5 | 33.7 | 2.8 |
| F13 | -3.999 | 2.863 | -3.073 | -4.013 | 2.834 | -3.075 | -30.8 | -32.7 | 29.7 | 0.7 |
| H14 | 2.768 | -3.399 | 3.608 | 2.739 | -3.317 | 3.548 | 15.0 | 45.6 | -36.3 | 2.7 |
| H15 | 3.438 | -1.595 | 3.140 | 3.454 | -1.725 | 3.170 | -6.5 | -29.0 | -0.2 | 1.8 |
| H16 | 3.456 | -2.954 | 1.860 | 3.482 | -3.010 | 1.954 | 13.8 | 3.9 | 41.2 | 2.0 |
| H17 | -0.502 | -1.435 | 1.436 | -0.561 | -1.393 | 1.455 | -101.0 | -61.6 | 57.8 | 2.2 |
| H18 | 0.905 | 0.454 | -0.463 | 0.919 | 0.472 | -0.472 | -10.3 | -4.8 | 12.2 | -0.2 |
| H19 | -2.163 | 0.060 | -0.093 | -2.139 | -0.020 | -0.013 | -88.3 | -49.0 | 54.5 | 3.1 |
| H20 | -0.406 | 1.726 | -2.022 | -0.588 | 1.814 | -1.937 | -77.3 | -22.9 | 33.4 | 7.4 |

Sum of the work: 95.1 kcal/mol. Energy above the relaxed shape: 93.4 kcal/mol